**Conformers of CC(=O)/C=C(\N)O (computed, gas phase, atoms numbered as in the SMILES, hydrogens last, from a machine-learned potential, ±0.4 kJ/mol)**

{"conformer": "1", "shape": "C1-C2-C4-C5 178°; C4-C5-N6-H12 -178°; C4-C5-O7-H14 0°; hydrogen bond N6-H···O3 1.84 Å", "energy_above_the_lowest_kj_per_mol": 0.00}
{"conformer": "2", "shape": "C1-C2-C4-C5 176°; C4-C5-N6-H12 -145°; C4-C5-O7-H14 -161°; hydrogen bond N6-H···O3 1.85 Å", "energy_above_the_lowest_kj_per_mol": 12.10}